Reaction enthalpies from bond strengths, computed (gas phase, 298.15 K, bond dissociation enthalpies in kcal/mol, ±0.5 kcal/mol)

COC(=O)C1CC(Br)OC1=O + [H][H] (hydrogen) -> O=C1CCC(Br)O1 + COC=O (methyl formate); broken C-C in COC(=O)C1CC(Br)OC1=O 86.7, H-H in [H][H] (hydrogen) 104.1; formed C-H in O=C1CCC(Br)O1 96.0, C-H in COC=O (methyl formate) 99.4; ΔH 190.8 - 195.4 = -4.6 kcal/mol